Computed enthalpies of homolysis (gas phase, 298.15 K, some bonds left out, ±0.5 kcal/mol)

**C#CC=CC#CC**

bond  radicals formed       enthalpy of homolysis (kcal/mol)
C-C   [C]#C + [CH]=CC#CC    140.5
C-C   [CH]=CC#C + [C]#CC    140.2
C-C   [C]#CC=CC#C + [CH3]   123.0
C-H   [C]#CC=CC#CC + [H]    128.8
C-H   C#C[C]=CC#CC + [H]    103.3
C-H   C#CC=[C]C#CC + [H]    102.7
C-H   C#CC=CC#C[CH2] + [H]  86.5

**C=CCc1ccncc1**

bond  radicals formed         enthalpy of homolysis (kcal/mol)
C-C   [CH]=C + [CH2]c1ccncc1  89.2
C-C   [CH2]C=C + [c]1ccncc1   88.0
C-H   [CH]=CCc1ccncc1 + [H]   111.4
C-H   C=[C]Cc1ccncc1 + [H]    108.0
C-H   C=C[CH]c1ccncc1 + [H]   78.7
C-H   C=CCc1[c]cncc1 + [H]    113.3
C-H   C=CCc1c[c]ncc1 + [H]    107.2

**NC(=O)COCBr**

bond  radicals formed       enthalpy of homolysis (kcal/mol)
C-N   [NH2] + O=[C]COCBr    100.6
C-C   N[C]=O + [CH2]OCBr    85.6
C-O   [CH2]C(N)=O + [O]CBr  82.5
C-O   NC(=O)C[O] + [CH2]Br  85.8
C-Br  [CH2]OCC(N)=O + [Br]  68.9
N-H   [NH]C(=O)COCBr + [H]  114.5
C-H   NC(=O)[CH]OCBr + [H]  91.6
C-H   NC(=O)CO[CH]Br + [H]  97.5

**O=NOCC(F)(F)F**

bond  radicals formed         enthalpy of homolysis (kcal/mol)
N-O   [N]=O + [O]CC(F)(F)F    41.4
C-O   [O]N=O + [CH2]C(F)(F)F  58.4
C-C   [CH2]ON=O + F[C](F)F    94.7
C-F   O=NOC[C](F)F + [F]      126.7

**CCOC1CCOCO1**

bond  radicals formed         enthalpy of homolysis (kcal/mol)
C-C   [CH3] + [CH2]OC1CCOCO1  88.2
C-O   [CH2]C + [O]C1CCOCO1    86.8
C-O   CC[O] + [CH]1CCOCO1     91.0
C-H   C[CH]OC1CCOCO1 + [H]    96.1
C-H   CCO[C]1CCOCO1 + [H]     95.4
C-H   CCOC1C[CH]OCO1 + [H]    97.3
C-H   CCOC1CCO[CH]O1 + [H]    96.9

**C#CCOC(=O)CSC**

bond  radicals formed          enthalpy of homolysis (kcal/mol)
C-C   [C]#C + [CH2]OC(=O)CSC   121.0
C-O   C#C[CH2] + CSCC([O])=O   71.7
C-O   C#CC[O] + CSC[C]=O       99.3
C-C   C#CCO[C]=O + [CH2]SC     85.2
C-S   C#CCOC([CH2])=O + C[S]   68.1
C-S   C#CCOC(=O)C[S] + [CH3]   75.2
C-H   [C]#CCOC(=O)CSC + [H]    133.6
C-H   C#C[CH]OC(=O)CSC + [H]   87.5
C-H   C#CCOC(=O)[CH]SC + [H]   85.6
C-H   C#CCOC(=O)CS[CH2] + [H]  94.8

**C1Cc2nnsc2CO1**

bond  radicals formed         enthalpy of homolysis (kcal/mol)
C-H   [CH]1Cc2nnsc2CO1 + [H]  97.4
C-H   [CH]1COCc2snnc21 + [H]  90.9
C-H   [CH]1OCCc2nnsc21 + [H]  81.5

**C#CC1CN(C)CCO1**

bond  radicals formed           enthalpy of homolysis (kcal/mol)
C-C   [C]#C + CN1C[CH]OCC1      120.6
C-N   C#CC1C[N]CCO1 + [CH3]     80.7
C-H   [C]#CC1CN(C)CCO1 + [H]    133.4
C-H   C#C[C]1CN(C)CCO1 + [H]    86.6
C-H   C#CC1[CH]N(C)CCO1 + [H]   93.5
C-H   C#CC1CN([CH2])CCO1 + [H]  93.4
C-H   C#CC1CN(C)[CH]CO1 + [H]   93.3
C-H   C#CC1CN(C)C[CH]O1 + [H]   97.4